Distorted molecules: calculated positions (Å) and forces (kcal/mol/Å, ±0.2); atoms in the order of the SMILES, hydrogens last

## CC(=O)/C=C\CF

Energy above the relaxed shape: 9.5 kcal/mol

atom x y z Fx Fy Fz
C1 -2.253 -0.419 0.596 -55.1 -0.1 -7.3
C2 -0.980 -0.029 -0.044 6.6 10.1 -30.9
O3 -0.904 0.520 -1.148 -7.8 -8.3 19.3
C4 0.224 -0.358 0.684 31.6 -3.6 13.5
C5 1.463 -0.079 0.214 1.1 -35.7 74.3
C6 1.818 0.563 -0.984 -5.9 72.9 -99.9
F7 3.205 0.731 -1.143 -9.4 -9.2 11.5
H8 -2.400 0.125 1.554 5.2 -12.3 -10.6
H9 -2.319 -1.522 0.762 6.1 19.8 2.3
H10 -3.127 -0.145 -0.073 25.6 -6.1 16.9
H11 0.144 -0.840 1.664 -0.8 3.5 -10.1
H12 2.330 -0.374 0.851 -17.4 5.7 -12.2
H13 1.452 0.045 -1.914 6.9 6.6 22.4
H14 1.376 1.639 -1.104 13.3 -43.3 10.8

## CC#CC[C@](O)(COC)OC

Energy above the relaxed shape: 22.9 kcal/mol

atom x y z Fx Fy Fz
C1 -3.752 1.220 -0.649 -48.5 -53.6 -37.8
C2 -2.693 0.457 0.004 -8.3 0.2 -5.6
C3 -1.819 -0.172 0.548 1.1 -1.1 0.7
C4 -0.752 -0.928 1.196 -0.2 -0.1 0.7
C5 0.636 -0.597 0.650 1.1 0.0 0.3
O6 1.522 -1.453 1.318 -0.8 -0.5 0.0
C7 1.026 0.852 0.929 -0.3 0.2 -0.2
O8 2.418 1.032 0.772 -0.3 -0.3 0.2
C9 2.794 1.502 -0.514 0.5 0.3 0.1
O10 0.728 -0.753 -0.747 -0.2 0.3 -0.3
C11 0.385 -2.040 -1.231 0.1 -0.2 0.1
H12 -4.641 0.359 -1.337 64.2 63.2 49.8
H13 -3.334 1.920 -1.369 -3.8 -4.5 -4.1
H14 -4.326 1.787 0.082 -4.7 -4.8 -3.0
H15 -0.919 -2.000 1.083 0.0 0.6 -0.2
H16 -0.740 -0.729 2.268 -0.1 -0.1 -0.4
H17 2.392 -1.045 1.226 0.4 0.4 0.0
H18 0.793 1.076 1.970 0.1 0.0 -0.1
H19 0.459 1.520 0.278 0.1 -0.2 0.3
H20 2.313 2.461 -0.721 0.0 0.1 -0.1
H21 3.871 1.642 -0.490 -0.2 -0.1 -0.1
H22 2.526 0.790 -1.292 -0.1 -0.2 -0.1
H23 0.735 -2.084 -2.259 -0.1 -0.1 0.2
H24 -0.697 -2.189 -1.220 0.1 0.1 0.0
H25 0.873 -2.823 -0.649 -0.1 0.3 -0.2

## N[C@H](O)C[SiH3]

Energy above the relaxed shape: 7.5 kcal/mol

atom x y z Fx Fy Fz
N1 -1.080 0.932 -0.763 9.4 -57.0 38.2
C2 0.216 0.242 -0.887 -79.0 -37.7 -14.1
O3 0.218 -0.407 -2.183 64.3 -27.7 2.9
C4 0.371 -0.774 0.238 22.3 15.7 -10.3
Si5 0.144 0.074 1.892 -12.8 -6.6 3.3
H6 -1.835 0.221 -0.812 17.4 16.3 1.1
H7 -1.206 1.533 -1.514 -5.0 29.9 -37.2
H8 0.935 0.974 -0.876 45.0 38.9 3.5
H9 1.125 -0.899 -2.267 -58.8 30.9 3.8
H10 1.390 -1.185 0.134 -8.0 -0.6 6.4
H11 -0.327 -1.583 0.081 -6.0 -5.3 0.1
H12 0.797 1.383 1.900 2.7 4.3 -1.0
H13 0.745 -0.765 2.937 2.3 -1.4 3.8
H14 -1.304 0.222 2.201 6.3 0.2 -0.7

## CC(C)(C)C1=C[C@H](O)C1

Energy above the relaxed shape: 3.6 kcal/mol

atom x y z Fx Fy Fz
C1 1.691 1.102 0.087 3.5 -0.1 53.6
C2 0.235 0.913 -0.345 -0.7 -0.1 2.7
C3 0.160 0.918 -1.875 1.1 0.8 0.1
C4 -0.625 2.040 0.218 0.2 -0.2 -0.1
C5 -0.257 -0.405 0.160 0.4 0.1 -0.6
C6 -1.289 -0.800 0.925 -0.5 0.4 0.4
C7 -0.987 -2.270 0.754 0.1 -0.6 -0.3
O8 -0.746 -3.043 1.908 0.3 0.2 0.7
C9 0.250 -1.819 -0.088 0.1 0.3 -0.3
H10 1.784 1.100 1.283 -4.3 0.1 -60.3
H11 2.074 2.052 -0.285 0.2 0.2 2.2
H12 2.322 0.304 -0.305 0.3 -0.4 2.2
H13 0.543 1.864 -2.264 -0.2 -0.3 0.0
H14 0.757 0.112 -2.300 0.1 -0.3 -0.1
H15 -0.869 0.799 -2.214 -0.2 -0.1 0.1
H16 -1.666 1.923 -0.085 -0.1 0.0 -0.1
H17 -0.585 2.052 1.307 0.1 0.0 -0.2
H18 -0.270 3.004 -0.147 0.0 0.2 0.1
H19 -2.080 -0.275 1.443 -0.1 -0.1 0.1
H20 -1.722 -2.827 0.176 0.0 0.1 -0.1
H21 -0.185 -2.525 2.491 -0.3 -0.3 -0.3
H22 1.197 -2.066 0.392 0.0 0.1 0.1
H23 0.275 -2.155 -1.126 0.0 0.1 0.2

## CC(=O)/C=C\C=C/CN

Energy above the relaxed shape: 192.2 kcal/mol

atom x y z Fx Fy Fz
C1 2.954 -1.275 -2.582 64.0 267.8 299.8
C2 1.672 -0.381 -1.943 181.8 -226.2 173.3
O3 1.106 0.268 -2.610 -166.4 191.7 -173.3
C4 1.515 -0.683 -0.462 0.8 15.8 -58.2
C5 0.465 -0.311 0.227 0.0 -18.7 152.5
C6 -0.574 0.525 -0.081 -145.1 96.0 -6.5
C7 -1.672 1.076 0.676 68.2 -59.4 9.0
C8 -1.893 0.720 2.136 104.5 -100.3 -82.9
N9 -3.099 0.124 2.257 4.1 198.6 217.0
H10 2.779 -2.111 -2.457 -59.3 -335.1 39.4
H11 3.679 -0.810 -1.687 -20.4 -33.8 -71.1
H12 2.868 -0.831 -3.340 9.7 126.6 -264.4
H13 2.292 -1.267 -0.091 20.9 -20.9 20.3
H14 0.413 -0.552 1.477 10.6 3.6 -82.2
H15 -0.791 0.951 -1.026 23.7 -8.5 -36.9
H16 -2.572 1.642 0.306 35.7 -11.0 -9.5
H17 -1.037 0.178 2.655 -22.8 4.3 -23.6
H18 -1.892 1.536 2.576 -1.0 178.4 102.5
H19 -3.015 -0.597 1.877 -10.2 -322.0 -175.6
H20 -3.740 0.764 2.086 -98.8 53.1 -29.6

## O=[N+]([O-])[C@H]1O[C@H]1c1ccccc1

Energy above the relaxed shape: 202.8 kcal/mol

atom x y z Fx Fy Fz
O1 -0.623 0.084 -2.811 96.0 97.5 -20.9
N2 -1.030 -0.802 -2.156 -128.1 0.6 -104.8
O3 -2.275 -1.002 -2.374 19.7 -47.2 70.3
C4 -0.131 -1.771 -1.731 -137.6 -146.9 106.8
O5 1.119 -1.639 -1.685 129.0 5.7 -5.1
C6 0.583 -1.537 -0.355 -34.2 52.4 -67.8
C7 0.520 -0.146 0.151 -255.3 -653.3 300.5
C8 0.834 0.828 -0.180 291.7 626.7 -363.8
C9 0.708 2.102 0.403 52.6 -12.5 -68.4
C10 0.271 2.276 1.581 -118.6 9.1 143.4
C11 -0.426 1.075 2.108 18.3 45.5 31.9
C12 -0.212 -0.052 1.406 -75.5 -114.4 82.3
H13 -0.724 -2.907 -1.784 44.1 76.7 -6.9
H14 0.535 -2.306 0.351 14.9 -32.6 10.1
H15 1.470 0.770 -1.256 -35.1 19.5 58.4
H16 1.242 2.845 -0.022 29.9 55.2 -42.2
H17 0.038 3.249 2.167 25.6 -36.5 -31.7
H18 -0.962 1.212 3.111 16.6 -19.3 -40.6
H19 -0.815 -1.148 2.012 46.2 73.9 -51.8

## CC(C)(C)[C@H]1[C@H]2[C@H](c3ccc(C#N)cc3)[C@H]21

Energy above the relaxed shape: 11.3 kcal/mol

atom x y z Fx Fy Fz
C1 3.555 -0.644 1.388 -28.6 14.1 13.6
C2 2.073 -0.557 1.829 -4.7 -6.1 -15.9
C3 1.715 0.921 2.076 -2.4 -22.5 27.7
C4 1.854 -1.405 3.115 -17.0 44.8 -32.5
C5 1.220 -1.224 0.713 24.2 14.1 9.3
C6 -0.210 -1.070 0.467 -34.8 4.8 -24.6
C7 -0.338 0.309 -0.182 35.4 -22.1 13.0
C8 -1.411 0.542 -1.167 26.2 -25.0 22.3
C9 -1.840 -0.463 -2.011 -1.4 -24.8 -8.9
C10 -2.836 -0.221 -2.906 -20.1 42.6 -0.5
C11 -3.412 1.077 -2.974 -4.1 4.8 -7.2
C12 -4.453 1.369 -3.925 -50.5 7.3 -42.2
N13 -5.334 1.607 -4.686 52.3 -13.5 43.8
C14 -2.985 2.114 -2.144 30.5 -63.8 12.5
C15 -1.978 1.760 -1.218 -27.3 79.0 -6.0
C16 0.792 -0.640 -0.606 -10.4 12.6 19.0
H17 4.183 -0.235 2.161 7.3 6.1 6.5
H18 3.712 -0.100 0.471 2.0 4.0 -8.0
H19 3.825 -1.658 1.262 8.6 -25.9 -7.0
H20 0.673 1.029 2.397 2.8 -1.4 -0.1
H21 1.870 1.537 1.219 6.4 8.2 -14.1
H22 2.345 1.270 2.906 -2.7 3.0 -5.9
H23 2.446 -0.966 3.875 12.0 5.0 23.9
H24 0.802 -1.353 3.372 -3.2 -1.4 5.7
H25 2.126 -2.404 2.954 10.4 -33.5 -4.2
H26 1.532 -2.253 0.593 3.5 -6.2 0.2
H27 -0.970 -1.840 0.324 9.2 5.2 4.3
H28 -0.064 1.171 0.421 -5.2 -2.0 -5.3
H29 -1.430 -1.466 -1.984 3.5 4.2 4.3
H30 -3.241 -0.956 -3.543 -4.4 -19.3 -14.2
H31 -3.388 3.075 -2.166 -14.2 29.1 -3.6
H32 -1.645 2.591 -0.571 0.5 -17.8 -3.8
H33 0.949 -1.041 -1.589 -3.7 -3.9 -2.4

## C=C/C=N/C#N

Energy above the relaxed shape: 76.6 kcal/mol

atom x y z Fx Fy Fz
C1 1.662 -0.116 1.371 -76.9 63.9 -144.3
C2 0.400 -0.441 0.810 87.2 61.5 -25.6
C3 -0.373 0.008 -0.448 377.5 118.8 169.3
N4 -1.431 -0.391 -0.703 -179.8 -44.3 -79.6
C5 -1.710 0.349 -1.800 -35.1 -56.1 43.2
N6 -2.341 0.665 -2.678 -43.4 49.1 -92.7
H7 2.231 0.664 0.725 -12.5 -28.5 39.5
H8 1.984 -0.446 2.285 18.1 -21.9 41.0
H9 0.009 -1.222 1.232 -65.8 -95.9 62.6
H10 0.455 0.935 -0.790 -69.1 -46.5 -13.4